**Bond dissociation enthalpy by substituent (calculated, isolated molecules, 298.15 K, machine-learned potential, ±0.5 kcal/mol)**

| substituent | molecule | product | bond dissociation enthalpy (kcal/mol) |
| --- | --- | --- | --- |
| H | CNC(=O)c1ccccc1 | CN[C]=O + [c]1ccccc1 | 100.9 |
| methyl | CNC(=O)c1cccc(C)c1 | CN[C]=O + Cc1c[c]ccc1 | 101.0 |
| vinyl | C=Cc1cccc(C(=O)NC)c1 | C=Cc1c[c]ccc1 + CN[C]=O | 101.1 |
| mercapto | CNC(=O)c1cccc(S)c1 | CN[C]=O + Sc1c[c]ccc1 | 101.1 |
| ethyl | CCc1cccc(C(=O)NC)c1 | CCc1c[c]ccc1 + CN[C]=O | 101.1 |
| ethynyl | C#Cc1cccc(C(=O)NC)c1 | C#Cc1c[c]ccc1 + CN[C]=O | 101.1 |
| phenyl | CNC(=O)c1cccc(-c2ccccc2)c1 | CN[C]=O + [c]1cccc(-c2ccccc2)c1 | 101.1 |
| isopropyl | CNC(=O)c1cccc(C(C)C)c1 | CN[C]=O + CC(C)c1c[c]ccc1 | 101.1 |
| acetoxy | CNC(=O)c1cccc(OC(C)=O)c1 | CN[C]=O + CC(=O)Oc1c[c]ccc1 | 101.3 |
| cyclopropyl | CNC(=O)c1cccc(C2CC2)c1 | CN[C]=O + [c]1cccc(C2CC2)c1 | 101.3 |
| hydroxy | CNC(=O)c1cccc(O)c1 | CN[C]=O + Oc1c[c]ccc1 | 101.6 |
| methoxycarbonyl | CNC(=O)c1cccc(C(=O)OC)c1 | CN[C]=O + COC(=O)c1c[c]ccc1 | 101.6 |

| substituent | molecule | product | bond dissociation enthalpy (kcal/mol) |
| --- | --- | --- | --- |
| tert-butyl | CC(C)(C)c1ccc(CO)cn1 | CC(C)(C)c1[c]cc(CO)cn1 + [H] | 111.6 |
| aminomethyl | NCc1ccc(CO)cn1 | NCc1[c]cc(CO)cn1 + [H] | 112.7 |
| amino | Nc1ccc(CO)cn1 | Nc1[c]cc(CO)cn1 + [H] | 112.8 |
| hydroxymethyl | OCc1ccc(CO)nc1 | OCc1c[c]c(CO)nc1 + [H] | 113.2 |
| methylthio | CSc1ccc(CO)cn1 | CSc1[c]cc(CO)cn1 + [H] | 113.4 |
| ethynyl | C#Cc1ccc(CO)cn1 | C#Cc1[c]cc(CO)cn1 + [H] | 113.8 |
| trifluoromethyl | OCc1ccc(C(F)(F)F)nc1 | OCc1c[c]c(C(F)(F)F)nc1 + [H] | 114.3 |
| chloro | OCc1ccc(Cl)nc1 | OCc1c[c]c(Cl)nc1 + [H] | 114.4 |
| methoxy | COc1ccc(CO)cn1 | COc1[c]cc(CO)cn1 + [H] | 114.5 |
| formyl | O=Cc1ccc(CO)cn1 | O=Cc1[c]cc(CO)cn1 + [H] | 115.0 |
| nitro | O=[N+]([O-])c1ccc(CO)cn1 | O=[N+]([O-])c1[c]cc(CO)cn1 + [H] | 115.1 |
| carboxy | O=C(O)c1ccc(CO)cn1 | O=C(O)c1[c]cc(CO)cn1 + [H] | 115.7 |

| substituent | molecule | product | bond dissociation enthalpy (kcal/mol) |
| --- | --- | --- | --- |
| vinyl | C=CCNS(=O)(=O)c1cccc(C)c1 | C=C[CH]NS(=O)(=O)c1cccc(C)c1 + [H] | 80.8 |
| ethynyl | C#CCNS(=O)(=O)c1cccc(C)c1 | C#C[CH]NS(=O)(=O)c1cccc(C)c1 + [H] | 84.1 |
| carboxy | Cc1cccc(S(=O)(=O)NCC(=O)O)c1 | Cc1cccc(S(=O)(=O)N[CH]C(=O)O)c1 + [H] | 85.3 |
| methoxycarbonyl | COC(=O)CNS(=O)(=O)c1cccc(C)c1 | COC(=O)[CH]NS(=O)(=O)c1cccc(C)c1 + [H] | 86.5 |
| cyano | Cc1cccc(S(=O)(=O)NCC#N)c1 | Cc1cccc(S(=O)(=O)N[CH]C#N)c1 + [H] | 87.0 |
| dimethylamino | Cc1cccc(S(=O)(=O)NCN(C)C)c1 | Cc1cccc(S(=O)(=O)N[CH]N(C)C)c1 + [H] | 91.5 |
| amino | Cc1cccc(S(=O)(=O)NCN)c1 | Cc1cccc(S(=O)(=O)N[CH]N)c1 + [H] | 92.2 |
| methylsulfonyl | Cc1cccc(S(=O)(=O)NCS(C)(=O)=O)c1 | Cc1cccc(S(=O)(=O)N[CH]S(C)(=O)=O)c1 + [H] | 93.4 |
| tert-butyl | Cc1cccc(S(=O)(=O)NCC(C)(C)C)c1 | Cc1cccc(S(=O)(=O)N[CH]C(C)(C)C)c1 + [H] | 94.9 |
| trifluoromethyl | Cc1cccc(S(=O)(=O)NCC(F)(F)F)c1 | Cc1cccc(S(=O)(=O)N[CH]C(F)(F)F)c1 + [H] | 95.4 |
| H | CNS(=O)(=O)c1cccc(C)c1 | [CH2]NS(=O)(=O)c1cccc(C)c1 + [H] | 95.8 |
| bromo | Cc1cccc(S(=O)(=O)NCBr)c1 | Cc1cccc(S(=O)(=O)N[CH]Br)c1 + [H] | 96.5 |